**Geometry (calculated, isolated molecules, Å, at the energy minimum)**

32
C13H17NO
H -2.546 3.253 -1.104
C -2.471 3.793 2.712
H 0.018 -0.218 -0.825
H 2.726 -4.237 -2.118
C -1.740 2.749 2.149
H 3.704 -3.584 -0.800
O -1.118 1.578 0.095
C 1.776 -2.100 0.382
H 1.715 -0.661 -2.041
C 2.336 -1.555 -2.006
C -3.230 4.645 1.921
H -0.033 -3.781 -0.801
C 2.688 -3.839 -1.104
C -3.259 4.452 0.543
C -2.537 3.419 -0.036
H -3.845 5.108 -0.085
C 1.778 -2.610 -1.046
H 2.322 -4.625 -0.443
C 0.372 -3.035 -1.484
H -1.150 2.088 2.761
H -2.441 3.934 3.783
H 0.413 -3.472 -2.483
H 2.395 -2.665 1.071
C 0.233 -0.138 0.234
H -0.321 -2.196 -1.513
N -0.310 0.798 0.924
H 1.249 -0.851 1.972
C -1.783 2.575 0.773
H -3.793 5.450 2.371
H 2.391 -1.965 -3.016
H 3.339 -1.253 -1.705
C 1.121 -1.056 0.917

Structure: CC(C)(C)/C=C\C=N\Oc1ccccc1

31
C13H16ClN
H 3.069 -0.296 -2.640
H 2.605 -2.606 0.278
H -2.086 1.425 1.947
H 4.976 -0.667 0.552
C -4.149 1.911 1.643
H -4.174 2.679 2.402
H 2.390 -2.445 -1.469
C -5.303 0.603 -0.030
H -6.212 0.373 -0.565
H -4.117 -0.899 -1.008
C -0.687 0.064 0.041
C 1.727 -0.018 -0.268
H 3.716 1.056 -1.707
Cl -6.763 2.473 1.263
H 3.569 -0.656 1.625
H 4.684 -0.404 -1.929
H -0.620 1.153 0.137
C -5.301 1.606 0.931
N -1.807 -0.550 0.119
C 3.671 -0.031 -1.772
C 0.551 -0.655 -0.193
H 1.729 1.065 -0.153
C -2.958 0.208 0.405
C -2.979 1.212 1.376
C -4.135 -0.103 -0.278
C 3.974 -0.260 0.694
C 3.011 -2.149 -0.624
H 4.012 -2.550 -0.785
H 4.060 0.823 0.793
C 3.079 -0.632 -0.493
H 0.468 -1.729 -0.295

Structure: CC(C)(C)/C=C/C=N/c1ccc(Cl)cc1

31
C13H16ClN
C -1.089 3.706 2.005
C -0.443 4.286 0.921
C -0.593 2.525 2.542
H -0.663 -4.201 -0.549
H -1.244 -1.400 -2.939
H 1.733 -1.949 -2.347
H 0.614 -3.082 -3.117
C 1.171 2.514 0.903
C 0.527 1.910 1.984
C -1.142 -3.355 -1.044
C -0.842 -1.062 -1.984
H -1.669 -0.678 -1.388
H -1.964 4.178 2.426
C 0.984 -0.365 1.920
H 2.055 2.051 0.487
H -0.152 -0.241 -2.182
H 1.516 -3.570 -1.679
C 0.433 -1.815 0.047
H -0.099 0.229 0.116
Cl -1.054 5.764 0.254
N 1.032 0.734 2.573
C 0.388 -0.600 0.609
H -1.546 -3.703 -1.996
C 0.689 3.703 0.371
C -0.142 -2.219 -1.281
H -1.971 -3.019 -0.421
H 1.184 4.174 -0.466
H 1.420 -1.235 2.409
C 1.003 -2.736 -2.159
H 0.938 -2.611 0.590
H -1.073 2.070 3.396

Structure: CC(C)(C)/C=C/C=N\c1ccc(Cl)cc1

31
C13H16ClN
H -0.413 0.576 4.756
C -0.195 0.887 -2.674
H 0.005 1.600 -1.886
H 2.487 -1.459 0.529
N 1.153 -0.831 -1.533
C -0.629 -0.913 -4.753
Cl -2.146 0.828 -6.155
C 0.356 -0.395 -2.608
H -1.956 -0.093 2.948
C 0.786 -0.509 -0.347
H 0.606 -2.259 -3.621
C -0.964 1.269 -3.767
H -1.132 -1.646 2.764
C 0.147 1.541 2.280
H -0.802 -1.600 -5.568
H -0.136 0.048 -0.179
H 1.337 0.540 4.519
C -1.185 0.360 -4.793
H -1.378 -0.607 1.364
C 1.345 -0.661 2.091
C 0.152 -1.279 -3.668
H 2.080 -1.050 2.789
C -1.148 -0.609 2.427
H -1.381 2.263 -3.830
H -0.030 1.635 1.210
C 1.595 -0.905 0.793
C 0.187 0.078 2.734
C 0.398 0.054 4.249
H 0.426 -0.971 4.620
H -0.655 2.067 2.801
H 1.088 2.041 2.509

Structure: CC(C)(C)/C=C\C=N\c1ccc(Cl)cc1

28
C11H15NS
C 1.325 4.783 3.245
H -0.862 -1.342 0.495
S 1.058 4.614 1.563
C 1.233 2.482 2.977
H -2.410 -3.022 -2.475
C 0.256 1.026 0.599
H -0.149 0.659 1.547
H -2.633 -2.621 -0.770
C 0.100 0.175 -0.563
H 1.411 5.762 3.684
C 1.406 3.571 3.870
H 0.905 -1.330 -2.871
H -0.199 -4.079 -1.973
N 0.838 2.165 0.512
C -0.712 -2.010 -1.591
H 0.494 0.559 -1.494
H 1.062 -3.175 -1.123
H -2.745 -1.353 -1.995
C -0.493 -1.024 -0.478
H -0.387 -3.699 -0.258
C 1.016 2.894 1.684
H 1.301 1.443 3.262
C -0.014 -3.320 -1.211
H -0.348 -2.258 -3.697
C -0.169 -1.510 -2.923
C -2.218 -2.265 -1.714
H -0.658 -0.585 -3.229
H 1.592 3.461 4.927

Structure: CC(C)(C)/C=C/C=N/c1cccs1

28
C11H15NS
C 0.343 -2.646 1.485
C -1.293 4.200 -1.328
C 0.013 0.794 1.118
H -0.654 -3.079 1.564
C -0.595 3.058 -0.853
N -0.021 2.052 1.382
H -1.371 4.468 -2.370
C -0.466 -1.164 -0.368
H -2.465 5.814 -0.403
C -0.691 0.095 0.049
H -1.495 0.648 -0.420
H 2.206 -1.190 -1.052
H -0.047 2.372 -1.479
C 0.546 -3.347 -0.889
H 0.717 -3.037 -1.920
H 0.420 -1.845 2.218
H 1.309 -4.080 -0.624
C -0.648 2.941 0.515
H 2.755 -2.282 0.224
C 0.606 -2.147 0.059
H 0.583 0.198 1.821
C -1.863 4.926 -0.321
C 2.006 -1.532 -0.037
S -1.527 4.252 1.217
H -0.427 -3.837 -0.837
H 1.071 -3.415 1.747
H -1.142 -1.533 -1.133
H 2.132 -0.685 0.633

Structure: CC(C)(C)/C=C\C=N/c1cccs1